## Calculated isomers (isolated molecules, 298.15 K, ±1 kJ/mol)

### C5H8F2N2OS

| isomer | ΔH relative to the lowest isomer listed (kJ/mol) |
| --- | --- |
| C[S@@](=O)[C@](N)(C#N)CC(F)F | 0.1 |
| C[S@@](=O)[C@@](N)(C#N)CC(F)F | 0.0 |

### C9H9N3O5

| isomer | ΔH relative to the lowest isomer listed (kJ/mol) |
| --- | --- |
| COC(=O)c1nc(/C=N\O)c(C)nc1C(=O)O | 11.1 |
| COC(=O)c1nc(/C=N/O)c(C)nc1C(=O)O | 0.0 |

### C14H16S

| isomer | ΔH relative to the lowest isomer listed (kJ/mol) |
| --- | --- |
| CS/C=C/C=C\C=C/Cc1ccccc1 | 14.5 |
| CS/C=C/C=C/C=C\Cc1ccccc1 | 8.1 |
| CS/C=C/C=C/C=C/Cc1ccccc1 | 3.2 |
| CS/C=C/C=C\C=C\Cc1ccccc1 | 0.0 |